**Conformers of COC(=O)C[C@H](O)C(C)C (calculated, gas phase, atoms numbered as in the SMILES, hydrogens last, ±0.4 kJ/mol)**

conformer,shape,ΔE (kJ/mol)
1,C1-O2-C3-O4 1°; O2-C3-C5-C6 -162°; C3-C5-C6-O7 -65°; C5-C6-O7-H17 60°; C5-C6-C8-C9 -174°; hydrogen bond O7-H···O4 2.08 Å,0.0
2,C1-O2-C3-O4 1°; O2-C3-C5-C6 -164°; C3-C5-C6-O7 -63°; C5-C6-O7-H17 59°; C5-C6-C8-C9 58°; hydrogen bond O7-H···O4 2.06 Å,0.8
3,C1-O2-C3-O4 -2°; O2-C3-C5-C6 150°; C3-C5-C6-O7 65°; C5-C6-O7-H17 -56°; C5-C6-C8-C9 -53°; hydrogen bond O7-H···O4 2.06 Å,2.3
4,C1-O2-C3-O4 0°; O2-C3-C5-C6 140°; C3-C5-C6-O7 54°; C5-C6-O7-H17 -40°; C5-C6-C8-C9 61°; hydrogen bond O7-H···O4 1.93 Å,7.2
5,C1-O2-C3-O4 -1°; O2-C3-C5-C6 -60°; C3-C5-C6-O7 76°; C5-C6-O7-H17 -50°; C5-C6-C8-C9 -54°,7.5